Computed geometry (isolated molecules, Å, at the energy minimum):

14
C5H5N3O
C 0.507 0.803 1.329
N 0.253 -1.151 -0.006
C 1.327 -1.167 2.002
O -0.906 2.082 -0.723
H 0.331 1.861 1.464
C 0.050 0.146 0.180
H 1.859 -1.754 2.737
H -1.633 0.821 -2.780
H -0.261 -0.310 -2.588
H -1.782 -0.677 -1.817
N 1.162 0.138 2.263
C -1.125 0.142 -2.104
N 0.909 -1.833 0.932
C -0.692 0.900 -0.887
SMILES: CC(=O)c1cncnn1

33
C12H11ClN6O3
H -1.953 -0.547 -2.588
H 1.350 5.537 1.240
H -2.608 -0.100 2.149
C 0.333 -2.326 0.701
C -2.071 0.499 0.067
H -0.405 -1.993 1.419
C 1.354 -1.475 0.276
C -1.097 1.409 -0.296
H -3.134 0.752 -2.558
C 2.223 0.829 0.448
H -3.690 -0.941 -2.634
N -0.537 1.882 0.845
C 0.269 -3.608 0.180
H 0.662 0.030 1.487
H 3.084 -1.353 -1.006
H 2.604 2.775 0.799
N 1.366 -0.175 0.795
H -0.520 -4.277 0.498
H 2.799 -3.662 -1.833
N 0.394 3.948 1.080
C 0.609 2.694 0.954
N 1.130 -4.093 -0.719
N 1.855 2.107 0.916
O 3.253 0.697 -0.171
C 2.101 -3.265 -1.108
Cl -0.523 1.934 -1.801
N -1.072 1.297 1.954
C -2.001 0.486 1.481
C 2.270 -1.961 -0.653
O 1.619 4.619 1.173
O -3.736 -1.103 -0.142
C -2.985 -0.350 -0.728
C -2.943 -0.268 -2.226
SMILES: CC(=O)c1cnn(/C(=N/O)NC(=O)Nc2ccncc2)c1Cl

17
C5H6N4O2
N 1.737 2.726 1.323
H -1.850 -0.922 -2.301
C -0.077 -0.960 -0.123
C -2.131 -1.590 -1.488
N 0.599 0.924 0.452
H 2.372 2.035 1.678
C 1.108 -1.098 0.629
C 0.663 2.360 0.603
H 1.871 3.703 1.492
O -0.174 3.067 0.118
H -2.639 -2.467 -1.875
H 1.641 -1.989 0.908
N -0.374 0.332 -0.218
O -0.569 -3.180 -0.614
C -0.907 -2.021 -0.738
N 1.520 0.106 0.984
H -2.790 -1.024 -0.831
SMILES: CC(=O)c1cnn(C(N)=O)n1